## Computed acidities of NCC(O)C(O)CC=O (isolated molecules, 298.15 K, ±2 kJ/mol)

ion formed: atom, deprotonation enthalpy (kJ/mol)
- NCC(O)C(O)[CH-]C=O: C, 1451.0
- NCC([O-])C(O)CC=O: O, 1477.9
- NCC(O)C([O-])CC=O: O, 1482.9